Computed bond dissociation enthalpies (gas phase, 298.15 K, machine-learned potential, ±3 kJ/mol)

C=CC(OCC=CF)c1ccc(F)cc1

bond: radicals formed | bond dissociation enthalpy (kJ/mol)
C-O: C=C[CH]c1ccc(F)cc1 + [O]CC=CF | 275.7
C-O: C=CC([O])c1ccc(F)cc1 + [CH2]C=CF | 303.3
C-H: C=C[C](OCC=CF)c1ccc(F)cc1 + hydrogen atom, [H] | 336.5
C-H: C=CC(O[CH]C=CF)c1ccc(F)cc1 + hydrogen atom, [H] | 348.2
C-C: vinyl radical, [CH]=C + FC=CCO[CH]c1ccc(F)cc1 | 359.8
C-C: C=C[CH]OCC=CF + Fc1cc[c]cc1 | 360.0
C-C: [CH2]OC(C=C)c1ccc(F)cc1 + [CH]=CF | 425.8
C-H: C=[C]C(OCC=CF)c1ccc(F)cc1 + hydrogen atom, [H] | 460.8
C-H: [CH]=CC(OCC=CF)c1ccc(F)cc1 + hydrogen atom, [H] | 471.1
C-H: C=CC(OC[C]=CF)c1ccc(F)cc1 + hydrogen atom, [H] | 471.6
C-H: C=CC(OCC=[C]F)c1ccc(F)cc1 + hydrogen atom, [H] | 471.7
C-H: C=CC(OCC=CF)c1[c]cc(F)cc1 + hydrogen atom, [H] | 473.3
C-H: C=CC(OCC=CF)c1c[c]c(F)cc1 + hydrogen atom, [H] | 482.4
C-F: [CH]=CCOC(C=C)c1ccc(F)cc1 + fluorine atom, [F] | 519.6
C-F: C=CC(OCC=CF)c1cc[c]cc1 + fluorine atom, [F] | 529.7

C=CC(OCC=CN(C)C)c1ccc(N)cc1

C-O: C=C[CH]c1ccc(N)cc1 + CN(C)C=CC[O] | 271.8
C-N: C=CC(OCC=C[N]C)c1ccc(N)cc1 + methyl radical, [CH3] | 286.7
C-O: C=CC([O])c1ccc(N)cc1 + [CH2]C=CN(C)C | 296.7
C-H: C=C[C](OCC=CN(C)C)c1ccc(N)cc1 + hydrogen atom, [H] | 325.1
C-H: C=CC(O[CH]C=CN(C)C)c1ccc(N)cc1 + hydrogen atom, [H] | 344.6
C-C: vinyl radical, [CH]=C + CN(C)C=CCO[CH]c1ccc(N)cc1 | 357.9
C-C: C=C[CH]OCC=CN(C)C + Nc1cc[c]cc1 | 358.3
N-H: C=CC(OCC=CN(C)C)c1ccc([NH])cc1 + hydrogen atom, [H] | 377.5
C-H: [CH2]N(C)C=CCOC(C=C)c1ccc(N)cc1 + hydrogen atom, [H] | 382.2
C-N: [CH]=CCOC(C=C)c1ccc(N)cc1 + C[N]C | 403.7
C-C: [CH2]OC(C=C)c1ccc(N)cc1 + [CH]=CN(C)C | 417.2
C-N: C=CC(OCC=CN(C)C)c1cc[c]cc1 + amino radical, [NH2] | 433.5
C-H: C=CC(OCC=[C]N(C)C)c1ccc(N)cc1 + hydrogen atom, [H] | 445.2
C-H: C=[C]C(OCC=CN(C)C)c1ccc(N)cc1 + hydrogen atom, [H] | 458.8
C-H: C=CC(OC[C]=CN(C)C)c1ccc(N)cc1 + hydrogen atom, [H] | 463.5
C-H: [CH]=CC(OCC=CN(C)C)c1ccc(N)cc1 + hydrogen atom, [H] | 466.5
C-H: C=CC(OCC=CN(C)C)c1[c]cc(N)cc1 + hydrogen atom, [H] | 471.0
C-H: C=CC(OCC=CN(C)C)c1c[c]c(N)cc1 + hydrogen atom, [H] | 472.6

C=CC(OCC=CN)C(=C)C

C-O: C=C[CH]C(=C)C + NC=CC[O] | 262.9
C-O: C=CC([O])C(=C)C + [CH2]C=CN | 299.3
C-H: C=C[C](OCC=CN)C(=C)C + hydrogen atom, [H] | 323.2
C-H: C=CC(O[CH]C=CN)C(=C)C + hydrogen atom, [H] | 335.1
C-C: C=C[CH]OCC=CN + C=[C]C | 340.2
C-C: vinyl radical, [CH]=C + C=C(C)[CH]OCC=CN | 353.4
C-H: [CH2]C(=C)C(C=C)OCC=CN + hydrogen atom, [H] | 372.3
N-H: C=CC(OCC=C[NH])C(=C)C + hydrogen atom, [H] | 376.4
C-C: [CH2]OC(C=C)C(=C)C + [CH]=CN | 421.9
C-C: C=[C]C(C=C)OCC=CN + methyl radical, [CH3] | 424.8
C-N: [CH]=CCOC(C=C)C(=C)C + amino radical, [NH2] | 436.4
C-H: C=CC(OCC=[C]N)C(=C)C + hydrogen atom, [H] | 451.8
C-H: C=[C]C(OCC=CN)C(=C)C + hydrogen atom, [H] | 459.3
C-H: [CH]=CC(OCC=CN)C(=C)C + hydrogen atom, [H] | 465.4
C-H: C=CC(OC[C]=CN)C(=C)C + hydrogen atom, [H] | 468.4
C-H: [CH]=C(C)C(C=C)OCC=CN + hydrogen atom, [H] | 468.5